# Computed effects of one substituent (isolated molecules, 298.15 K, ±2 kJ/mol)

## Bond dissociation enthalpy

substituent: molecule, product, bond dissociation enthalpy (kJ/mol)
tert-butyl: Cc1cnc(C(C)(C)C)nc1, Cc1[c]nc(C(C)(C)C)nc1 + [H], 438
dimethylamino: Cc1cnc(N(C)C)nc1, Cc1[c]nc(N(C)C)nc1 + [H], 440
isopropyl: Cc1cnc(C(C)C)nc1, Cc1[c]nc(C(C)C)nc1 + [H], 441
methyl: Cc1cnc(C)nc1, Cc1[c]nc(C)nc1 + [H], 441
vinyl: C=Cc1ncc(C)cn1, C=Cc1n[c]c(C)cn1 + [H], 441
ethyl: CCc1ncc(C)cn1, CCc1n[c]c(C)cn1 + [H], 441
phenyl: Cc1cnc(-c2ccccc2)nc1, Cc1[c]nc(-c2ccccc2)nc1 + [H], 441
aminomethyl: Cc1cnc(CN)nc1, Cc1[c]nc(CN)nc1 + [H], 442
cyclopropyl: Cc1cnc(C2CC2)nc1, Cc1[c]nc(C2CC2)nc1 + [H], 442
acetyl: CC(=O)c1ncc(C)cn1, CC(=O)c1n[c]c(C)cn1 + [H], 442
benzyl: Cc1cnc(Cc2ccccc2)nc1, Cc1[c]nc(Cc2ccccc2)nc1 + [H], 442
methoxy: COc1ncc(C)cn1, COc1n[c]c(C)cn1 + [H], 443
methylthio: CSc1ncc(C)cn1, CSc1n[c]c(C)cn1 + [H], 443
amino: Cc1cnc(N)nc1, Cc1[c]nc(N)nc1 + [H], 443
carbamoyl: Cc1cnc(C(N)=O)nc1, Cc1[c]nc(C(N)=O)nc1 + [H], 443
H: Cc1cncnc1, Cc1[c]ncnc1 + [H], 444
methoxycarbonyl: COC(=O)c1ncc(C)cn1, COC(=O)c1n[c]c(C)cn1 + [H], 444
ethynyl: C#Cc1ncc(C)cn1, C#Cc1n[c]c(C)cn1 + [H], 444
formyl: Cc1cnc(C=O)nc1, Cc1[c]nc(C=O)nc1 + [H], 444
hydroxymethyl: Cc1cnc(CO)nc1, Cc1[c]nc(CO)nc1 + [H], 444
acetamido: CC(=O)Nc1ncc(C)cn1, CC(=O)Nc1n[c]c(C)cn1 + [H], 445
mercapto: Cc1cnc(S)nc1, Cc1[c]nc(S)nc1 + [H], 445
hydroxy: Cc1cnc(O)nc1, Cc1[c]nc(O)nc1 + [H], 445
carboxy: Cc1cnc(C(=O)O)nc1, Cc1[c]nc(C(=O)O)nc1 + [H], 447
bromo: Cc1cnc(Br)nc1, Cc1[c]nc(Br)nc1 + [H], 447
chloro: Cc1cnc(Cl)nc1, Cc1[c]nc(Cl)nc1 + [H], 447
trifluoromethyl: Cc1cnc(C(F)(F)F)nc1, Cc1[c]nc(C(F)(F)F)nc1 + [H], 448
acetoxy: CC(=O)Oc1ncc(C)cn1, CC(=O)Oc1n[c]c(C)cn1 + [H], 448
methylsulfonyl: Cc1cnc(S(C)(=O)=O)nc1, Cc1[c]nc(S(C)(=O)=O)nc1 + [H], 449
cyano: Cc1cnc(C#N)nc1, Cc1[c]nc(C#N)nc1 + [H], 449
fluoro: Cc1cnc(F)nc1, Cc1[c]nc(F)nc1 + [H], 450
nitro: Cc1cnc([N+](=O)[O-])nc1, Cc1[c]nc([N+](=O)[O-])nc1 + [H], 451

dimethylamino: CN(C)c1ccc(Cl)o1, CN(C)c1c[c]c(Cl)o1 + [H], 505
amino: Nc1ccc(Cl)o1, Nc1c[c]c(Cl)o1 + [H], 505
methoxy: COc1ccc(Cl)o1, COc1c[c]c(Cl)o1 + [H], 506
methylthio: CSc1ccc(Cl)o1, CSc1c[c]c(Cl)o1 + [H], 506
hydroxy: Oc1ccc(Cl)o1, Oc1c[c]c(Cl)o1 + [H], 506
tert-butyl: CC(C)(C)c1ccc(Cl)o1, CC(C)(C)c1c[c]c(Cl)o1 + [H], 506
cyclopropyl: Clc1ccc(C2CC2)o1, Clc1[c]cc(C2CC2)o1 + [H], 506
isopropyl: CC(C)c1ccc(Cl)o1, CC(C)c1c[c]c(Cl)o1 + [H], 506
aminomethyl: NCc1ccc(Cl)o1, NCc1c[c]c(Cl)o1 + [H], 506
ethyl: CCc1ccc(Cl)o1, CCc1c[c]c(Cl)o1 + [H], 506
benzyl: Clc1ccc(Cc2ccccc2)o1, Clc1[c]cc(Cc2ccccc2)o1 + [H], 506
acetamido: CC(=O)Nc1ccc(Cl)o1, CC(=O)Nc1c[c]c(Cl)o1 + [H], 506
methyl: Cc1ccc(Cl)o1, Cc1c[c]c(Cl)o1 + [H], 506
mercapto: Sc1ccc(Cl)o1, Sc1c[c]c(Cl)o1 + [H], 507
acetoxy: CC(=O)Oc1ccc(Cl)o1, CC(=O)Oc1c[c]c(Cl)o1 + [H], 507
hydroxymethyl: OCc1ccc(Cl)o1, OCc1c[c]c(Cl)o1 + [H], 507
bromo: Clc1ccc(Br)o1, Clc1[c]cc(Br)o1 + [H], 507
vinyl: C=Cc1ccc(Cl)o1, C=Cc1c[c]c(Cl)o1 + [H], 507
phenyl: Clc1ccc(-c2ccccc2)o1, Clc1[c]cc(-c2ccccc2)o1 + [H], 507
chloro: Clc1ccc(Cl)o1, Clc1[c]cc(Cl)o1 + [H], 507
H: Clc1ccco1 (2-chlorofuran), Clc1[c]cco1 + [H], 507
fluoro: Fc1ccc(Cl)o1, Fc1c[c]c(Cl)o1 + [H], 507
acetyl: CC(=O)c1ccc(Cl)o1, CC(=O)c1c[c]c(Cl)o1 + [H], 508
ethynyl: C#Cc1ccc(Cl)o1, C#Cc1c[c]c(Cl)o1 + [H], 508
formyl: O=Cc1ccc(Cl)o1, O=Cc1c[c]c(Cl)o1 + [H], 508
carbamoyl: NC(=O)c1ccc(Cl)o1, NC(=O)c1c[c]c(Cl)o1 + [H], 508
methoxycarbonyl: COC(=O)c1ccc(Cl)o1, COC(=O)c1c[c]c(Cl)o1 + [H], 509
methylsulfonyl: CS(=O)(=O)c1ccc(Cl)o1, CS(=O)(=O)c1c[c]c(Cl)o1 + [H], 509
carboxy: O=C(O)c1ccc(Cl)o1, O=C(O)c1c[c]c(Cl)o1 + [H], 509
nitro: O=[N+]([O-])c1ccc(Cl)o1, O=[N+]([O-])c1c[c]c(Cl)o1 + [H], 510
trifluoromethyl: FC(F)(F)c1ccc(Cl)o1, FC(F)(F)c1c[c]c(Cl)o1 + [H], 510
cyano: N#Cc1ccc(Cl)o1, N#Cc1c[c]c(Cl)o1 + [H], 510

## Deprotonation enthalpy

substituent: molecule, product, deprotonation enthalpy (kJ/mol)
cyano: Cc1ccc(CC(O)C#N)cc1, Cc1ccc(CC([O-])C#N)cc1, 1477
methoxy: COC(O)Cc1ccc(C)cc1, COC([O-])Cc1ccc(C)cc1, 1512
trimethylsilyl: Cc1ccc(CC(O)[Si](C)(C)C)cc1, Cc1ccc(CC([O-])[Si](C)(C)C)cc1, 1534
amino: Cc1ccc(CC(N)O)cc1, Cc1ccc(CC(N)[O-])cc1, 1534
ethyl: CCC(O)Cc1ccc(C)cc1, CCC([O-])Cc1ccc(C)cc1, 1547
H: Cc1ccc(CCO)cc1, Cc1ccc(CC[O-])cc1, 1560